Bonds broken and formed, calculated (gas phase, 298.15 K, bond dissociation enthalpies in kcal/mol, machine-learned potential, ±0.5 kcal/mol):

CN(C)CC(Br)CO + water (O) -> CN(C)CC(Br)COO + hydrogen ([H][H])
Broken: O-H in CN(C)CC(Br)CO 108.2, O-H in water (O) 118.6
Formed: O-O in CN(C)CC(Br)COO 43.1, H-H in hydrogen ([H][H]) 104.1
ΔH = 226.8 - 147.2 = 79.6 kcal/mol